**Enthalpies of isomers, computed (isolated molecules, 298.15 K)**

C9H12O2 (±0.9 kJ/mol)

{"isomer": "C=CC[C@@H]1[C@H]2[C@H](OC(C)=O)[C@@H]12", "enthalpy_above_the_lowest_of_these_kj_per_mol": 2.0}
{"isomer": "C=CC[C@H]1[C@H]2[C@@H](OC(C)=O)[C@@H]12", "enthalpy_above_the_lowest_of_these_kj_per_mol": 0.0}

C7H12N2O2Si (±2 kJ/mol)

{"isomer": "N[C@H]([SiH3])C(=O)NCc1ccco1", "enthalpy_above_the_lowest_of_these_kj_per_mol": 283.7}
{"isomer": "C[Si](C)(C)c1cc(=O)[nH]c(=O)[nH]1", "enthalpy_above_the_lowest_of_these_kj_per_mol": 0.0}

C10H14O (±0.9 kJ/mol)

{"isomer": "C=CC/C=C\\[C@H](C=C)OC=C", "enthalpy_above_the_lowest_of_these_kj_per_mol": 2.9}
{"isomer": "C=CC/C=C/[C@H](C=C)OC=C", "enthalpy_above_the_lowest_of_these_kj_per_mol": 0.0}